Distorted molecules, calculated positions (Å), displacements from the relaxed shape (Å), forces (eV/Å, ±0.009) and work on the way back, half of force times distance (eV). Atoms in the order of the SMILES, hydrogens last

## COC(=O)CO/C=C/c1ccco1

atom x y z dx dy dz Fx Fy Fz work
C1 2.28 -0.14 2.66 0.00 0.00 0.00 0.00 0.01 -0.02 0.00
O2 1.04 0.54 2.45 0.00 0.00 0.00 0.01 0.00 -0.01 0.00
C3 1.11 1.57 1.61 0.00 0.00 0.00 0.05 0.00 -0.01 0.00
O4 2.13 1.98 1.11 0.00 0.00 0.00 -0.05 -0.01 0.02 0.00
C5 -0.23 2.25 1.41 0.00 0.00 0.00 0.02 0.00 0.02 0.00
O6 -1.33 1.37 1.49 0.00 0.00 0.00 -0.01 -0.01 -0.02 0.00
C7 -1.44 0.47 0.48 0.00 0.00 0.00 -0.04 -0.02 0.04 0.00
C8 -0.62 0.32 -0.57 0.00 0.00 0.00 0.03 0.02 -0.03 0.00
C9 -0.83 -0.69 -1.58 0.00 0.00 0.00 -0.02 -0.05 -0.02 0.00
C10 -0.12 -1.02 -2.69 0.00 0.00 0.00 0.14 0.02 -0.11 0.00
C11 -0.81 -2.11 -3.30 0.00 0.00 0.00 1.03 -1.95 -3.38 0.00
C12 -1.89 -2.36 -2.52 0.00 0.00 0.00 -0.07 -0.17 -0.14 0.00
O13 -1.92 -1.51 -1.46 0.00 0.00 0.00 0.04 0.02 0.00 0.00
H14 2.06 -0.95 3.34 0.00 0.00 0.00 0.00 0.00 0.00 0.00
H15 2.66 -0.52 1.72 0.00 0.00 0.00 0.00 0.00 0.01 0.00
H16 3.01 0.54 3.09 0.00 0.00 0.00 0.00 0.00 0.00 0.00
H17 -0.37 2.98 2.20 0.00 0.00 0.00 0.00 0.01 0.00 0.00
H18 -0.20 2.77 0.45 0.00 0.00 0.00 0.00 0.00 0.00 0.00
H19 -2.31 -0.16 0.62 0.00 0.00 0.00 0.01 0.01 0.00 0.00
H20 0.25 0.94 -0.71 0.00 0.00 0.00 -0.01 -0.01 0.00 0.00
H21 0.78 -0.54 -3.03 0.00 0.00 0.00 -0.01 -0.01 0.00 0.00
H22 -0.49 -2.74 -4.38 0.05 -0.10 -0.18 -1.11 2.12 3.66 0.46
H23 -2.69 -3.08 -2.57 0.00 0.00 0.00 0.00 -0.01 0.00 0.00

Sum of the work: 0.46 eV. Energy above the relaxed shape: 0.57 eV

## CS(=O)(=O)[C@H]1CC[C@@H](CF)C1

atom x y z dx dy dz Fx Fy Fz work
C1 3.06 0.35 -0.16 -0.02 0.00 0.04 -2.78 1.41 -0.43 -0.02
S2 1.82 -0.24 1.01 -0.07 -0.08 0.00 1.64 3.43 0.18 0.19
O3 1.37 0.94 1.75 -0.01 -0.08 0.10 -0.46 -0.96 -0.94 0.01
O4 2.48 -1.22 1.80 0.00 -0.03 0.00 -0.07 -1.45 0.18 -0.02
C5 0.55 -0.89 -0.03 -0.02 -0.01 -0.07 0.03 -0.44 1.51 0.05
C6 -0.51 -1.40 1.02 0.03 -0.05 0.01 -1.01 0.87 -1.17 0.04
C7 -1.59 -0.31 0.87 0.05 -0.01 0.01 -2.07 -3.92 -2.81 0.05
C8 -1.55 0.03 -0.67 0.04 -0.01 -0.04 -2.50 -0.50 2.66 0.10
C9 -2.27 1.24 -0.97 0.06 -0.07 0.00 -2.00 3.12 0.01 0.17
F10 -2.18 1.55 -2.35 0.03 -0.03 -0.03 0.15 -0.11 0.85 0.01
C11 -0.17 0.20 -0.93 -0.09 0.06 -0.02 4.35 -4.51 -2.74 0.30
H12 3.88 0.77 0.34 -0.01 -0.02 -0.03 0.79 0.84 1.04 0.03
H13 3.41 -0.50 -0.62 -0.02 0.03 0.12 0.70 -1.96 -1.43 0.12
H14 2.60 1.07 -0.90 -0.04 -0.02 -0.04 0.59 -0.82 0.88 0.02
H15 1.03 -1.77 -0.46 0.00 -0.05 0.01 -0.15 0.38 -0.52 0.01
H16 -0.23 -1.50 2.06 -0.05 -0.05 0.02 0.56 -0.11 -0.03 0.01
H17 -0.89 -2.34 0.63 0.00 -0.02 -0.06 -0.08 -0.01 0.26 0.01
H18 -2.59 -0.64 1.24 0.02 0.03 0.06 0.47 0.03 -0.44 0.01
H19 -1.38 0.52 1.38 0.01 -0.06 -0.07 1.36 3.65 2.33 0.18
H20 -1.98 -0.75 -1.24 0.04 0.03 -0.04 -0.31 -1.04 -0.44 0.01
H21 -1.94 2.14 -0.36 -0.02 -0.01 0.06 0.09 -1.01 -0.93 0.02
H22 -3.35 1.18 -0.75 0.05 -0.03 0.00 0.22 -0.28 -0.20 -0.01
H23 0.11 -0.03 -2.01 -0.05 0.03 -0.06 -0.35 0.52 1.40 0.03
H24 0.23 1.10 -0.69 -0.02 -0.05 -0.02 0.83 2.87 0.77 0.09

Sum of the work: 1.42 eV. Energy above the relaxed shape: 1.38 eV